Calculated proton affinity by substituent (gas phase, 298.15 K, ±1.9 kJ/mol)

{"substituent": "cyano", "molecule": "N#CCNCS", "product": "N#CC[NH2+]CS", "proton_affinity_kj_per_mol": 850.7}
{"substituent": "fluoro", "molecule": "FCNCS", "product": "FC[NH2+]CS", "proton_affinity_kj_per_mol": 853.0}
{"substituent": "bromo", "molecule": "SCNCBr", "product": "SC[NH2+]CBr", "proton_affinity_kj_per_mol": 860.1}
{"substituent": "chloro", "molecule": "SCNCCl", "product": "SC[NH2+]CCl", "proton_affinity_kj_per_mol": 861.8}
{"substituent": "trifluoromethyl", "molecule": "FC(F)(F)CNCS", "product": "FC(F)(F)C[NH2+]CS", "proton_affinity_kj_per_mol": 866.1}
{"substituent": "methylsulfonyl", "molecule": "CS(=O)(=O)CNCS", "product": "CS(=O)(=O)C[NH2+]CS", "proton_affinity_kj_per_mol": 881.2}
{"substituent": "hydroxy", "molecule": "OCNCS", "product": "OC[NH2+]CS", "proton_affinity_kj_per_mol": 894.7}
{"substituent": "methoxy", "molecule": "COCNCS", "product": "COC[NH2+]CS", "proton_affinity_kj_per_mol": 895.2}
{"substituent": "formyl", "molecule": "O=CCNCS", "product": "O=CC[NH2+]CS", "proton_affinity_kj_per_mol": 901.7}
{"substituent": "ethynyl", "molecule": "C#CCNCS", "product": "C#CC[NH2+]CS", "proton_affinity_kj_per_mol": 903.2}
{"substituent": "vinyl", "molecule": "C=CCNCS", "product": "C=CC[NH2+]CS", "proton_affinity_kj_per_mol": 916.2}
{"substituent": "methyl", "molecule": "CCNCS", "product": "CC[NH2+]CS", "proton_affinity_kj_per_mol": 919.1}
{"substituent": "dimethylamino", "molecule": "CN(C)CNCS", "product": "CN(C)C[NH2+]CS", "proton_affinity_kj_per_mol": 922.5}
{"substituent": "ethyl", "molecule": "CCCNCS", "product": "CCC[NH2+]CS", "proton_affinity_kj_per_mol": 923.6}
{"substituent": "carbamoyl", "molecule": "NC(=O)CNCS", "product": "NC(=O)C[NH2+]CS", "proton_affinity_kj_per_mol": 924.8}
{"substituent": "amino", "molecule": "NCNCS", "product": "NC[NH2+]CS", "proton_affinity_kj_per_mol": 926.2}
{"substituent": "phenyl", "molecule": "SCNCc1ccccc1", "product": "SC[NH2+]Cc1ccccc1", "proton_affinity_kj_per_mol": 927.8}
{"substituent": "hydroxymethyl", "molecule": "OCCNCS", "product": "OCC[NH2+]CS", "proton_affinity_kj_per_mol": 930.2}
{"substituent": "benzyl", "molecule": "SCNCCc1ccccc1", "product": "SC[NH2+]CCc1ccccc1", "proton_affinity_kj_per_mol": 941.1}
{"substituent": "aminomethyl", "molecule": "NCCNCS", "product": "NCC[NH2+]CS", "proton_affinity_kj_per_mol": 951.8}